Calculated reaction enthalpies from bond strengths (gas phase, 298.15 K, bond dissociation enthalpies in kJ/mol, machine-learned potential, ±2 kJ/mol)

O=Cc1ccc2cc(C=O)oc2c1 + N → NC(=O)c1ccc2cc(C=O)oc2c1 + [H][H]: ΔH -16 kJ/mol
  broken: C-H in O=Cc1ccc2cc(C=O)oc2c1 381, N-H in N 449
  formed: C-N in NC(=O)c1ccc2cc(C=O)oc2c1 411, H-H in [H][H] 435